## Bond dissociation enthalpy by substituent, calculated (gas phase, 298.15 K, ±0.5 kcal/mol)

| substituent | molecule | product | bond dissociation enthalpy (kcal/mol) |
| --- | --- | --- | --- |
| methylthio | CSc1ccccc1C#N | CSc1c[c]ccc1C#N + [H] | 112.9 |
| vinyl | C=Cc1ccccc1C#N | C=Cc1c[c]ccc1C#N + [H] | 113.0 |
| H | N#Cc1ccccc1 | N#Cc1cc[c]cc1 + [H] | 113.2 |
| ethynyl | C#Cc1ccccc1C#N | C#Cc1c[c]ccc1C#N + [H] | 113.3 |
| nitro | N#Cc1ccccc1[N+](=O)[O-] | N#Cc1cc[c]cc1[N+](=O)[O-] + [H] | 114.0 |

| substituent | molecule | product | bond dissociation enthalpy (kcal/mol) |
| --- | --- | --- | --- |
| amino | NCOCF | NCO[CH]F + [H] | 98.7 |
| isopropyl | CC(C)COCF | CC(C)CO[CH]F + [H] | 99.0 |
| tert-butyl | CC(C)(C)COCF | CC(C)(C)CO[CH]F + [H] | 99.1 |
| hydroxy | OCOCF | OCO[CH]F + [H] | 99.6 |
| carboxy | O=C(O)COCF | O=C(O)CO[CH]F + [H] | 100.5 |